Molecules relaxed and distorted: computed positions (Å); atoms in the order of the SMILES, hydrogens last

**c1ccc(CC2CC2)cc1**

0.55 eV higher:
C1: at (-0.36, -3.20, -0.52)
C2: at (-0.09, -2.67, 0.74)
C3: at (-0.25, -1.31, 0.97)
C4: at (-0.73, -0.37, -0.15)
C5: at (-0.80, 1.03, 0.18)
C6: at (0.45, 1.76, -0.24)
C7: at (0.78, 3.09, 0.37)
C8: at (1.59, 1.88, 0.73)
C9: at (-0.96, -1.00, -1.30)
C10: at (-0.80, -2.36, -1.54)
H11: at (-0.24, -4.26, -0.70)
H12: at (0.25, -3.32, 1.54)
H13: at (-0.04, -0.90, 1.95)
H14: at (-0.99, 1.23, 1.24)
H15: at (-1.66, 1.41, -0.37)
H16: at (0.72, 1.62, -1.28)
H17: at (0.09, 3.48, 1.11)
H18: at (1.24, 3.84, -0.26)
H19: at (2.60, 1.81, 0.35)
H20: at (1.45, 1.45, 1.71)
H21: at (-1.30, -0.35, -2.09)
H22: at (-1.01, -2.77, -2.52)

Relaxed:
C1: at (-0.36, -3.20, -0.52)
C2: at (-0.09, -2.67, 0.74)
C3: at (-0.25, -1.31, 0.97)
C4: at (-0.68, -0.46, -0.04)
C5: at (-0.80, 1.03, 0.18)
C6: at (0.45, 1.76, -0.24)
C7: at (0.78, 3.09, 0.37)
C8: at (1.59, 1.88, 0.73)
C9: at (-0.96, -1.00, -1.30)
C10: at (-0.80, -2.36, -1.54)
H11: at (-0.24, -4.26, -0.70)
H12: at (0.25, -3.32, 1.54)
H13: at (-0.04, -0.90, 1.95)
H14: at (-0.99, 1.23, 1.24)
H15: at (-1.66, 1.41, -0.37)
H16: at (0.72, 1.62, -1.28)
H17: at (0.09, 3.48, 1.11)
H18: at (1.24, 3.84, -0.26)
H19: at (2.60, 1.81, 0.35)
H20: at (1.45, 1.45, 1.71)
H21: at (-1.30, -0.35, -2.09)
H22: at (-1.01, -2.77, -2.52)

**C=C(/C=C\c1ccco1)CCl**

3.70 eV higher:
C1: at (1.83, -1.04, -0.67)
C2: at (1.94, -0.07, 0.29)
C3: at (1.00, -0.06, 1.42)
C4: at (-0.48, -0.13, 1.53)
C5: at (-1.32, -0.33, 0.38)
C6: at (-1.36, 0.03, -0.99)
C7: at (-2.60, -0.20, -1.39)
C8: at (-3.38, -0.64, -0.55)
O9: at (-2.76, -0.68, 0.80)
C10: at (2.78, 1.13, 0.25)
Cl11: at (1.77, 2.79, -0.09)
H12: at (1.24, -1.89, -0.67)
H13: at (2.57, -0.78, -1.48)
H14: at (1.34, 0.16, 2.49)
H15: at (-0.93, -0.23, 2.48)
H16: at (-0.51, 0.33, -1.57)
H17: at (-2.94, -0.03, -2.47)
H18: at (-4.48, -0.92, -0.15)
H19: at (3.24, 1.41, 1.19)
H20: at (3.28, 1.05, -0.66)

Relaxed:
C1: at (1.85, -0.97, -0.61)
C2: at (1.78, 0.02, 0.29)
C3: at (0.88, -0.01, 1.46)
C4: at (-0.45, -0.17, 1.48)
C5: at (-1.37, -0.26, 0.37)
C6: at (-1.32, -0.05, -0.98)
C7: at (-2.65, -0.24, -1.47)
C8: at (-3.41, -0.56, -0.39)
O9: at (-2.65, -0.58, 0.73)
C10: at (2.68, 1.20, 0.18)
Cl11: at (1.74, 2.70, -0.15)
H12: at (1.22, -1.84, -0.52)
H13: at (2.53, -0.91, -1.44)
H14: at (1.37, 0.13, 2.42)
H15: at (-0.94, -0.21, 2.44)
H16: at (-0.45, 0.23, -1.54)
H17: at (-2.99, -0.15, -2.49)
H18: at (-4.45, -0.80, -0.27)
H19: at (3.22, 1.39, 1.11)
H20: at (3.39, 1.09, -0.63)

**CSC[C@@H]([SiH3])C#N**

Relaxed:
C1: at (-0.24, 1.88, 1.17)
S2: at (-0.96, 1.54, -0.44)
C3: at (-1.34, -0.21, -0.30)
C4: at (-0.13, -1.16, -0.25)
Si5: at (1.26, -0.66, -1.45)
C6: at (0.42, -1.28, 1.10)
N7: at (0.86, -1.36, 2.16)
H8: at (-0.91, 1.55, 1.97)
H9: at (-0.13, 2.96, 1.23)
H10: at (0.73, 1.42, 1.29)
H11: at (-2.00, -0.38, 0.55)
H12: at (-1.91, -0.44, -1.21)
H13: at (-0.46, -2.16, -0.54)
H14: at (2.13, -1.84, -1.61)
H15: at (0.64, -0.32, -2.75)
H16: at (2.04, 0.46, -0.92)

0.60 eV higher:
C1: at (-0.21, 1.93, 1.14)
S2: at (-0.99, 1.55, -0.49)
C3: at (-1.35, -0.30, -0.32)
C4: at (-0.13, -1.18, -0.31)
Si5: at (1.21, -0.65, -1.48)
C6: at (0.39, -1.21, 1.12)
N7: at (0.83, -1.32, 2.13)
H8: at (-0.88, 1.54, 1.90)
H9: at (-0.16, 2.96, 1.25)
H10: at (0.75, 1.46, 1.31)
H11: at (-1.99, -0.34, 0.62)
H12: at (-1.97, -0.38, -1.17)
H13: at (-0.43, -2.19, -0.58)
H14: at (2.11, -1.81, -1.66)
H15: at (0.69, -0.34, -2.76)
H16: at (2.08, 0.41, -0.93)

**C#CCCOC(=S)CCC#N**

Relaxed:
C1: at (4.14, 1.51, 0.69)
C2: at (3.09, 1.00, 0.38)
C3: at (1.79, 0.44, 0.02)
C4: at (0.70, 1.47, 0.26)
O5: at (-0.56, 0.96, -0.20)
C6: at (-1.28, 0.17, 0.59)
S7: at (-0.94, -0.23, 2.13)
C8: at (-2.46, -0.37, -0.16)
C9: at (-2.22, -1.84, -0.56)
C10: at (-1.01, -1.98, -1.36)
N11: at (-0.03, -2.06, -1.98)
H12: at (5.08, 1.93, 0.95)
H13: at (1.78, 0.14, -1.02)
H14: at (1.59, -0.45, 0.62)
H15: at (0.62, 1.72, 1.32)
H16: at (0.87, 2.36, -0.33)
H17: at (-2.63, 0.23, -1.05)
H18: at (-3.34, -0.33, 0.48)
H19: at (-2.11, -2.44, 0.34)
H20: at (-3.07, -2.22, -1.12)

4.85 eV higher:
C1: at (4.23, 1.63, 0.54)
C2: at (3.28, 0.92, 0.49)
C3: at (1.87, 0.35, 0.01)
C4: at (0.77, 1.46, 0.17)
O5: at (-0.63, 0.97, -0.14)
C6: at (-1.13, 0.08, 0.61)
S7: at (-1.03, -0.15, 2.20)
C8: at (-2.30, -0.42, -0.21)
C9: at (-2.23, -1.80, -0.73)
C10: at (-1.17, -2.02, -1.47)
N11: at (0.00, -2.14, -1.93)
H12: at (5.19, 2.07, 0.91)
H13: at (1.49, 0.15, -1.05)
H14: at (1.62, -0.48, 0.66)
H15: at (0.81, 1.65, 1.52)
H16: at (0.95, 2.37, -0.22)
H17: at (-2.49, 0.30, -1.12)
H18: at (-3.30, -0.31, 0.57)
H19: at (-2.18, -2.30, 0.34)
H20: at (-3.12, -2.22, -1.22)

**c1cc(-c2cnco2)ccn1**

Relaxed:
C1: at (-2.29, 0.88, 1.01)
C2: at (-0.93, 0.62, 1.08)
C3: at (-0.30, 0.05, -0.02)
C4: at (1.12, -0.25, -0.01)
C5: at (2.00, -0.78, -0.90)
N6: at (3.26, -0.82, -0.34)
C7: at (3.10, -0.33, 0.84)
O8: at (1.83, 0.05, 1.12)
C9: at (-1.08, -0.22, -1.15)
C10: at (-2.43, 0.08, -1.11)
N11: at (-3.05, 0.63, -0.06)
H12: at (-2.80, 1.32, 1.86)
H13: at (-0.37, 0.85, 1.98)
H14: at (1.81, -1.14, -1.90)
H15: at (3.83, -0.18, 1.61)
H16: at (-0.65, -0.66, -2.03)
H17: at (-3.05, -0.12, -1.97)

9.55 eV higher:
C1: at (-2.36, 0.98, 1.03)
C2: at (-1.02, 0.85, 1.11)
C3: at (-0.05, 0.03, -0.24)
C4: at (1.18, -0.27, -0.25)
C5: at (1.94, -0.77, -0.97)
N6: at (3.33, -0.93, -0.29)
C7: at (3.10, -0.31, 0.87)
O8: at (1.94, -0.22, 1.16)
C9: at (-1.07, -0.24, -1.11)
C10: at (-2.54, 0.10, -1.17)
N11: at (-3.07, 0.51, -0.09)
H12: at (-2.73, 1.42, 1.79)
H13: at (-0.29, 0.89, 2.10)
H14: at (1.90, -1.30, -2.07)
H15: at (4.03, -0.01, 1.51)
H16: at (-0.55, -0.71, -2.09)
H17: at (-2.98, -0.02, -1.90)

**C=C[C@@H](CCl)OC/C=C\C(=C)C**

Relaxed:
C1: at (-1.63, 1.31, -1.14)
C2: at (-1.08, 1.94, -0.10)
C3: at (0.40, 1.99, 0.14)
C4: at (0.94, 3.40, 0.17)
Cl5: at (0.80, 4.16, -1.44)
O6: at (0.73, 1.48, 1.43)
C7: at (0.50, 0.08, 1.57)
C8: at (1.44, -0.70, 0.71)
C9: at (1.22, -1.75, -0.11)
C10: at (0.00, -2.51, -0.41)
C11: at (0.09, -3.49, -1.33)
C12: at (-1.30, -2.24, 0.28)
H13: at (-1.02, 0.79, -1.86)
H14: at (-2.70, 1.30, -1.29)
H15: at (-1.70, 2.45, 0.63)
H16: at (0.92, 1.42, -0.64)
H17: at (0.38, 4.02, 0.87)
H18: at (1.99, 3.39, 0.44)
H19: at (-0.55, -0.14, 1.36)
H20: at (0.69, -0.13, 2.62)
H21: at (2.46, -0.34, 0.76)
H22: at (2.09, -2.13, -0.63)
H23: at (1.02, -3.70, -1.83)
H24: at (-0.77, -4.09, -1.59)
H25: at (-2.04, -2.98, -0.02)
H26: at (-1.69, -1.25, 0.03)
H27: at (-1.19, -2.29, 1.36)

6.35 eV higher:
C1: at (-1.67, 1.29, -1.17)
C2: at (-1.21, 1.94, -0.04)
C3: at (0.42, 1.96, 0.12)
C4: at (0.87, 3.34, 0.15)
Cl5: at (0.89, 4.19, -1.49)
O6: at (0.71, 1.55, 1.23)
C7: at (0.52, 0.11, 1.61)
C8: at (1.42, -0.82, 0.62)
C9: at (1.22, -1.79, -0.11)
C10: at (0.03, -2.46, -0.54)
C11: at (0.05, -3.40, -1.32)
C12: at (-1.20, -2.22, 0.27)
H13: at (-0.96, 0.77, -1.87)
H14: at (-2.66, 1.40, -1.29)
H15: at (-1.52, 2.51, 0.54)
H16: at (0.88, 1.25, -0.64)
H17: at (0.35, 4.03, 0.85)
H18: at (2.09, 3.47, 0.43)
H19: at (-0.60, -0.16, 1.40)
H20: at (0.68, -0.08, 2.58)
H21: at (2.51, -0.31, 0.73)
H22: at (2.08, -2.09, -0.59)
H23: at (0.91, -3.71, -1.75)
H24: at (-0.65, -4.07, -1.59)
H25: at (-1.93, -3.13, 0.10)
H26: at (-1.75, -1.32, 0.00)
H27: at (-1.18, -2.37, 1.33)

**N#C[C@@H](C(N)=O)c1ccccc1**

Relaxed:
N1: at (-2.71, 0.95, -1.91)
C2: at (-1.59, 0.79, -1.67)
C3: at (-0.18, 0.67, -1.32)
C4: at (0.42, 2.01, -0.83)
N5: at (-0.46, 2.92, -0.36)
O6: at (1.62, 2.17, -0.85)
C7: at (0.06, -0.40, -0.26)
C8: at (1.36, -0.85, -0.06)
C9: at (1.63, -1.80, 0.92)
C10: at (0.59, -2.30, 1.70)
C11: at (-0.71, -1.85, 1.50)
C12: at (-0.97, -0.90, 0.52)
H13: at (0.38, 0.42, -2.22)
H14: at (-0.10, 3.80, -0.04)
H15: at (-1.45, 2.80, -0.46)
H16: at (2.17, -0.45, -0.66)
H17: at (2.64, -2.15, 1.06)
H18: at (0.80, -3.05, 2.46)
H19: at (-1.52, -2.24, 2.10)
H20: at (-1.99, -0.56, 0.37)

0.62 eV higher:
N1: at (-2.68, 0.95, -1.92)
C2: at (-1.61, 0.80, -1.67)
C3: at (-0.16, 0.64, -1.32)
C4: at (0.42, 1.99, -0.84)
N5: at (-0.44, 2.93, -0.37)
O6: at (1.59, 2.12, -0.84)
C7: at (0.04, -0.42, -0.24)
C8: at (1.38, -0.82, -0.08)
C9: at (1.62, -1.81, 0.95)
C10: at (0.57, -2.31, 1.71)
C11: at (-0.71, -1.89, 1.54)
C12: at (-0.97, -0.90, 0.50)
H13: at (0.36, 0.45, -2.20)
H14: at (-0.10, 3.81, -0.05)
H15: at (-1.45, 2.85, -0.44)
H16: at (2.16, -0.43, -0.64)
H17: at (2.63, -2.16, 1.08)
H18: at (0.81, -3.02, 2.51)
H19: at (-1.55, -2.21, 2.09)
H20: at (-1.96, -0.55, 0.35)

**FC(F)(F)CCl**

Relaxed:
F1: at (1.06, -1.09, 0.93)
C2: at (-0.09, -0.55, 0.50)
F3: at (-0.83, -1.52, -0.03)
F4: at (-0.73, -0.07, 1.56)
C5: at (0.23, 0.54, -0.50)
Cl6: at (-1.24, 1.31, -1.10)
H7: at (0.76, 0.09, -1.34)
H8: at (0.85, 1.28, -0.02)

0.77 eV higher:
F1: at (1.06, -1.09, 0.93)
C2: at (-0.09, -0.55, 0.50)
F3: at (-0.83, -1.52, -0.03)
F4: at (-0.73, -0.07, 1.56)
C5: at (0.23, 0.54, -0.50)
Cl6: at (-1.06, 1.22, -1.03)
H7: at (0.76, 0.09, -1.34)
H8: at (0.85, 1.28, -0.02)